Geometry and vibrations of CC(C)[C@H]1CCCCC[C@@H]1/C=N\O, C11H21NO, calculated (gas phase, Å, at the energy minimum)

Harmonic vibrations (cm^-1): 44, 55, 91, 114, 168, 184, 211, 224, 233, 246, 268, 298, 324, 350, 370, 411, 434, 456, 485, 531, 573, 603, 678, 788, 798, 836, 864, 885, 893, 913, 923, 930, 949, 973, 975, 1006, 1039, 1049, 1069, 1085, 1121, 1137, 1155, 1187, 1208, 1210, 1228, 1259, 1269, 1292, 1307, 1318, 1332, 1340, 1363, 1367, 1373, 1390, 1395, 1399, 1403, 1405, 1410, 1415, 1426, 1486, 1489, 1492, 1493, 1502, 1504, 1513, 1514, 1516, 1709, 2986, 3014, 3015, 3023, 3026, 3028, 3032, 3035, 3041, 3060, 3066, 3072, 3073, 3078, 3098, 3100, 3105, 3107, 3116, 3146, 3846
Zero-point energy: 8.451 eV
Entropy at 298.15 K (vibrations below 60 cm^-1 counted as 60): 484.1 J/(mol K)
Rotational constants (GHz): 0.929, 0.663, 0.451

34
CC(C)[C@H]1CCCCC[C@@H]1/C=N\O
C 0.482 -0.592 1.328
C 2.878 0.263 0.866
H -3.284 -1.686 0.363
H -1.823 -2.061 1.270
H -2.293 0.356 -0.530
H -0.274 -1.037 -1.528
H -1.806 -2.090 -0.497
H -2.459 -0.182 -3.760
H 2.036 1.737 -0.473
C -2.434 0.622 1.574
C -2.201 -1.567 0.373
H 2.056 -0.284 2.759
C -1.838 -0.085 0.361
H -0.167 -0.777 2.185
C -0.320 0.164 0.260
H 3.332 -0.727 0.766
C 1.703 0.176 1.833
H 3.642 0.909 1.306
H 0.778 -1.578 0.958
H -2.241 1.694 1.534
H -2.019 0.240 2.508
C 2.538 0.766 -0.534
O -1.828 -0.312 -3.049
H 1.380 1.188 2.099
C 0.169 -0.106 -1.179
H 0.146 1.974 -1.982
H 1.925 -0.141 -2.398
H -3.514 0.475 1.614
N -1.232 0.962 -2.959
C -0.319 0.996 -2.069
H 1.996 -1.242 -1.050
H -0.175 1.234 0.455
C 1.695 -0.231 -1.334
H 3.472 0.942 -1.070